Conformers (computed, isolated molecules, atoms numbered as in the SMILES, hydrogens last, ±0.1 kcal/mol)

CO[C@](O)(C[C@H]1CO1)OC(F)(F)F

conformer: shape | energy above the lowest (kcal/mol)
1: C1-O2-C3-O4 -41°; O2-C3-O4-H17 -162°; O2-C3-C5-C6 -169°; C3-C5-C6-C7 -126°; O2-C3-O9-C10 45°; hydrogen bond O4-H···O8 1.93 Å | 0.00
2: C1-O2-C3-O4 -52°; O2-C3-O4-H17 -88°; O2-C3-C5-C6 70°; C3-C5-C6-C7 -30°; O2-C3-O9-C10 165°; hydrogen bond O4-H···O8 1.83 Å | 1.93
3: C1-O2-C3-O4 180°; O2-C3-O4-H17 39°; O2-C3-C5-C6 53°; C3-C5-C6-C7 -159°; O2-C3-O9-C10 169° | 2.62
4: C1-O2-C3-O4 -51°; O2-C3-O4-H17 -136°; O2-C3-C5-C6 169°; C3-C5-C6-C7 -123°; O2-C3-O9-C10 170°; hydrogen bond O4-H···O8 1.85 Å | 3.19
5: C1-O2-C3-O4 -41°; O2-C3-O4-H17 83°; O2-C3-C5-C6 -172°; C3-C5-C6-C7 100°; O2-C3-O9-C10 42° | 3.47

CO[C@](O)(C[C@@H]1CO1)OC(F)(F)F

1: C1-O2-C3-O4 -51°; O2-C3-O4-H17 -94°; O2-C3-C5-C6 62°; C3-C5-C6-C7 130°; O2-C3-O9-C10 -154°; hydrogen bond O4-H···O8 1.91 Å | 0.00
2: C1-O2-C3-O4 -50°; O2-C3-O4-H17 -90°; O2-C3-C5-C6 59°; C3-C5-C6-C7 131°; O2-C3-O9-C10 164°; hydrogen bond O4-H···O8 1.93 Å | 1.18
3: C1-O2-C3-O4 39°; O2-C3-O4-H17 -155°; O2-C3-C5-C6 174°; C3-C5-C6-C7 32°; O2-C3-O9-C10 -82°; hydrogen bond O4-H···O8 1.80 Å | 2.69
4: C1-O2-C3-O4 -42°; O2-C3-O4-H17 90°; O2-C3-C5-C6 -172°; C3-C5-C6-C7 153°; O2-C3-O9-C10 43° | 3.72